A distorted molecule, calculated positions (pm) and forces (nN, ±0.014). Atoms in the order of the SMILES, hydrogens last

C[S@](=O)C1=CCC[C@H]1c1ccncc1

Energy above the relaxed shape: 104 zJ

Positions:
C1 163.0 128.8 -204.6
S2 11.9 202.0 -133.1
O3 34.6 348.2 -121.8
C4 40.0 126.7 28.8
C5 47.8 206.4 139.0
C6 61.7 125.8 258.0
C7 27.0 -13.5 210.7
C8 50.2 -17.7 59.8
C9 -44.5 -106.6 -17.8
C10 -6.2 -220.6 -76.2
C11 -92.9 -300.8 -146.5
N12 -225.5 -270.8 -155.0
C13 -263.7 -160.2 -99.4
C14 -181.8 -71.6 -27.9
H15 154.2 20.3 -203.2
H16 247.0 168.7 -152.1
H17 167.1 172.0 -305.1
H18 46.7 315.9 139.1
H19 172.2 127.2 294.2
H20 5.5 163.1 346.9
H21 80.0 -99.9 261.8
H22 -79.8 -30.1 232.3
H23 150.9 -47.8 35.4
H24 102.2 -250.5 -73.6
H25 -65.9 -387.9 -192.1
H26 -369.3 -136.2 -106.2
H27 -224.3 20.6 13.3

Forces:
C1 -1.413 1.108 -1.147
S2 0.927 -0.747 0.622
O3 0.017 -0.586 0.191
C4 -0.766 4.261 0.354
C5 -0.546 0.883 -3.459
C6 3.798 -0.493 4.377
C7 -0.672 -3.509 2.052
C8 -0.572 -0.314 -0.661
C9 -3.272 4.405 2.379
C10 4.777 -3.692 -1.778
C11 -4.004 3.453 1.737
N12 2.507 -2.784 -1.483
C13 -1.354 3.153 1.990
C14 1.095 -0.713 -0.474
H15 0.231 0.144 -0.202
H16 0.857 -0.030 1.017
H17 -0.095 -0.790 -0.011
H18 -0.031 -0.861 -0.402
H19 -2.419 0.175 -0.856
H20 0.240 -0.681 -1.178
H21 -0.701 1.889 -0.676
H22 0.378 -0.021 -0.529
H23 0.866 -0.576 0.117
H24 -1.809 0.465 0.113
H25 1.449 -3.402 -1.770
H26 -0.024 -0.054 -0.162
H27 0.538 -0.681 -0.163